Computed geometry and vibrations of C=Cc1cc2ccccc2[nH]1, C10H9N (gas phase, Å, at the energy minimum)

Frequencies (harmonic, cm-1): 67, 129, 169, 249, 295, 364, 368, 434, 470, 552, 569, 583, 617, 667, 726, 747, 765, 809, 826, 857, 898, 907, 945, 982, 991, 1009, 1031, 1054, 1136, 1151, 1172, 1244, 1254, 1316, 1322, 1370, 1387, 1443, 1467, 1492, 1531, 1570, 1627, 1664, 1688, 3152, 3179, 3180, 3186, 3196, 3207, 3246, 3248, 3689
Zero-point energy: 4.414 eV
Entropy at 298.15 K (vibrations below 60 cm^-1 counted as 60): 385.0 J/(mol K)
Rotational constants (GHz): 3.524, 0.714, 0.594

20
C=Cc1cc2ccccc2[nH]1 C10H9N
H 2.47 0.93 1.31
H -0.63 3.90 1.53
H 1.57 -1.38 -0.03
C 1.00 2.50 1.49
H -2.19 2.44 0.29
C -0.43 -1.24 -0.72
C 0.57 0.44 0.40
C -1.36 -0.24 -0.61
C -1.19 2.11 0.51
C 0.37 -3.48 -1.43
H 1.66 3.15 2.04
C 1.46 1.25 1.09
C -0.58 -2.54 -1.35
H -2.37 -0.28 -1.00
N 0.74 -0.83 -0.11
C -0.75 0.84 0.10
C -0.31 2.92 1.20
H 0.17 -4.43 -1.91
H 1.36 -3.35 -1.01
H -1.55 -2.72 -1.78